Distorted molecules, computed positions (Å) and forces (eV/Å, ±0.009). Atoms in the order of the SMILES, hydrogens last

OCC/C=C\CF

Energy above the relaxed shape: 2.75 eV

atom  x (Å)  y (Å)  z (Å)  Fx (eV/Å)  Fy (eV/Å)  Fz (eV/Å)
O1    -0.71  -0.88  -1.78  -0.21      2.92       2.42
C2    -1.47  -1.07  -0.50  0.56       2.80       -1.88
C3    -0.69  -0.79  0.72   1.64       -2.97      2.49
C4    -0.26  0.62   0.89   -11.56     -4.06      5.58
C5    0.72   1.22   0.53   10.09      5.50       -3.16
C6    1.89   0.59   -0.23  -1.56      13.12      -0.62
F7    1.71   1.12   -1.57  0.44       -0.87      0.77
H8    -0.39  0.12   -1.70  -0.76      -2.96      -0.54
H9    -1.82  -2.02  -0.50  -0.69      -2.87      -0.26
H10   -2.36  -0.43  -0.45  0.10       0.13       -0.52
H11   0.28   -1.41  0.71   -1.47      0.47       -0.09
H12   -1.33  -1.29  1.67   1.66       1.78       -2.27
H13   -1.05  1.18   1.53   1.26       -0.60      -1.32
H14   0.84   2.29   0.78   -0.03      -0.73      -0.33
H15   2.79   1.02   0.12   0.93       -0.11      0.23
H16   1.82   -0.30  -0.24  -0.42      -11.57     -0.50

Bond to hydrogen, length, relaxed length, force on H away from its neighbour:
O1–H8 1.05 0.96 -3.08
C2–H9 1.01 1.09 2.93
C2–H10 1.10 1.10 -0.03
C3–H11 1.15 1.09 -1.49
C3–H12 1.25 1.09 -3.29
C4–H13 1.16 1.08 -1.87
C5–H14 1.11 1.09 -0.78
C6–H15 1.06 1.08 0.82
C6–H16 0.89 1.08 11.57

O=C(CO)/N=C\O

Energy above the relaxed shape: 0.27 eV

atom  x (Å)  y (Å)  z (Å)  Fx (eV/Å)  Fy (eV/Å)  Fz (eV/Å)
O1    -0.33  -1.04  -0.69  0.07       2.03       1.62
C2    -0.21  -0.01  0.06   1.28       -2.32      -2.50
C3    -1.39  0.55   0.70   -0.08      -1.59      2.18
O4    -2.53  -0.22  0.48   -0.41      -0.30      -0.59
N5    0.98   0.66   0.28   0.84       -0.32      -0.89
C6    2.06   0.22   -0.37  -1.04      -0.15      1.34
O7    2.15   -0.86  -1.12  1.60       1.38       0.16
H8    -1.48  1.55   0.39   -0.31      1.37       -0.35
H9    -1.18  0.52   1.80   -0.06      0.41       -0.85
H10   -2.29  -0.92  -0.15  -0.02      0.44       0.31
H11   3.00   0.75   -0.15  -0.52      -0.44      -0.49
H12   1.26   -1.20  -1.21  -1.36      -0.52      0.05

Bond to hydrogen, length, relaxed length, force on H away from its neighbour:
C3–H8 1.05 1.09 1.43
C3–H9 1.12 1.09 -0.86
O4–H10 0.97 0.96 -0.52
C6–H11 1.10 1.08 -0.75
O7–H12 0.96 0.99 1.44

CC/C=C\[C@H]1C[C@H]1Cl

Energy above the relaxed shape: 0.23 eV

atom  x (Å)  y (Å)  z (Å)  Fx (eV/Å)  Fy (eV/Å)  Fz (eV/Å)
C1    2.02   0.91   2.00   -2.23      -5.19      -1.10
C2    0.53   1.01   1.56   0.60       0.51       0.19
C3    -0.15  -0.30  1.33   0.31       0.00       0.11
C4    -0.62  -0.78  0.17   0.02       0.02       -0.02
C5    -0.57  -0.10  -1.14  0.02       0.01       0.02
C6    -0.39  -0.93  -2.39  0.01       -0.01      -0.02
C7    -1.69  -0.26  -2.13  -0.02      0.00       -0.03
Cl8   -3.10  -1.24  -1.74  0.01       0.01       0.00
H9    2.05   0.21   2.88   0.17       0.80       -0.46
H10   2.56   0.35   1.20   -0.14      0.71       0.59
H11   2.45   1.79   2.21   1.48       3.12       0.72
H12   -0.01  1.55   2.34   -0.10      0.01       -0.01
H13   0.48   1.64   0.67   -0.09      0.02       -0.03
H14   -0.23  -0.94  2.20   -0.01      -0.01      0.00
H15   -1.07  -1.77  0.17   -0.02      0.02       0.01
H16   -0.12  0.88   -1.15  0.00       0.00       0.00
H17   -0.36  -2.00  -2.25  0.00       0.00       0.00
H18   0.23   -0.54  -3.19  -0.01      0.00       0.01
H19   -1.97  0.60   -2.72  0.00       -0.01      0.02

Bond to hydrogen, length, relaxed length, force on H away from its neighbour:
C1–H9 1.12 1.09 -0.85
C1–H10 1.12 1.09 -0.85
C1–H11 1.00 1.09 3.53
C2–H12 1.09 1.09 0.05
C2–H13 1.09 1.09 0.04
C3–H14 1.08 1.08 0.01
C4–H15 1.09 1.09 -0.01
C5–H16 1.08 1.08 0.00
C6–H17 1.08 1.08 0.00
C6–H18 1.08 1.08 -0.01
C7–H19 1.08 1.08 -0.02

CC#CCC(=O)/C=C(\O)Cl

Energy above the relaxed shape: 3.86 eV

atom  x (Å)  y (Å)  z (Å)  Fx (eV/Å)  Fy (eV/Å)  Fz (eV/Å)
C1    2.58   -0.98  1.82   6.31       6.08       2.22
C2    1.83   -1.23  0.72   -6.50      1.12       -4.59
C3    0.78   -1.07  0.02   5.82       -0.91      3.43
C4    -0.10  -1.26  -1.02  -3.65      -0.03      -2.49
C5    -1.26  -0.18  -1.16  3.74       0.73       3.89
O6    -2.00  -0.25  -2.08  -1.82      -0.40      -2.14
C7    -1.16  1.00   -0.14  5.69       -4.48      1.04
C8    -1.91  2.03   -0.14  -4.93      -0.08      -3.78
O9    -2.93  1.83   -1.18  -0.27      5.05       4.09
Cl10  -1.89  3.28   0.97   -0.45      0.54       -0.28
H11   2.43   0.03   2.51   -0.33      -2.98      -1.59
H12   2.96   -1.80  2.26   0.16       -2.82      2.52
H13   3.83   -0.68  1.52   -3.10      -0.31      -0.03
H14   -0.58  -2.26  -0.97  0.09       0.59       -0.05
H15   0.29   -1.17  -2.05  0.55       -0.17      0.34
H16   -0.23  1.01   0.55   -1.79      -0.38      -1.21
H17   -2.59  1.17   -1.73  0.48       -1.54      -1.38

Bond to hydrogen, length, relaxed length, force on H away from its neighbour:
C1–H11 1.23 1.09 -3.29
C1–H12 1.01 1.09 3.46
C1–H13 1.32 1.09 -3.00
C4–H14 1.11 1.09 -0.57
C4–H15 1.11 1.10 -0.14
C7–H16 1.16 1.07 -2.16
O9–H17 0.92 1.02 2.10

C#CC[C@H](O)/C=C/NC(C)=O

Energy above the relaxed shape: 0.52 eV

atom  x (Å)  y (Å)  z (Å)  Fx (eV/Å)  Fy (eV/Å)  Fz (eV/Å)
C1    1.46   1.92   2.69   0.00       0.01       0.01
C2    1.66   0.74   2.54   -0.08      -0.03      -0.05
C3    1.86   -0.69  2.35   0.10       -0.56      -0.05
C4    0.71   -1.33  1.58   -0.55      -0.96      -0.58
O5    0.93   -2.78  1.52   6.66       5.09       5.93
C6    0.59   -0.82  0.19   0.02       0.13       0.05
C7    -0.54  -0.27  -0.27  -0.01      0.02       -0.02
N8    -0.70  0.24   -1.55  -0.05      0.01       -0.01
C9    -1.89  0.78   -1.99  0.04       -0.03      0.01
C10   -1.88  1.29   -3.40  0.01       0.01       0.00
O11   -2.87  0.85   -1.27  -0.01      0.01       0.00
H12   1.29   2.96   2.83   0.01       -0.03      0.00
H13   1.96   -1.19  3.31   0.03       0.01       0.02
H14   2.79   -0.86  1.80   0.01       0.02       0.03
H15   -0.22  -1.14  2.12   0.05       0.01       0.00
H16   0.37   -3.17  1.03   -6.23      -3.69      -5.34
H17   1.46   -0.91  -0.45  -0.01      0.00       0.01
H18   -1.43  -0.16  0.34   0.00       0.00       0.00
H19   0.08   0.22   -2.18  0.02       0.00       -0.01
H20   -2.16  2.34   -3.39  0.00       0.00       0.00
H21   -0.92  1.18   -3.90  -0.01      0.00       0.00
H22   -2.64  0.75   -3.97  0.00       0.00       -0.01

Bond to hydrogen, length, relaxed length, force on H away from its neighbour:
C1–H12 1.06 1.06 -0.03
C3–H13 1.09 1.09 0.02
C3–H14 1.09 1.09 -0.01
C4–H15 1.09 1.09 -0.04
O5–H16 0.84 0.96 8.98
C6–H17 1.08 1.08 -0.01
C7–H18 1.08 1.08 0.00
N8–H19 1.00 1.00 0.02
C10–H20 1.09 1.09 0.00
C10–H21 1.09 1.09 -0.01
C10–H22 1.09 1.09 0.01

C#C/C=C\N[C@H](C=C)NC(C)=O

Energy above the relaxed shape: 9.75 eV

atom  x (Å)  y (Å)  z (Å)  Fx (eV/Å)  Fy (eV/Å)  Fz (eV/Å)
C1    -0.82  -3.78  1.19   3.13       -11.04     -3.58
C2    -1.23  -2.75  1.45   -1.77      8.82       3.58
C3    -1.32  -1.39  2.01   -1.46      1.55       -4.09
C4    -1.28  -0.32  1.00   -0.45      -3.36      5.32
N5    -0.86  -0.41  -0.25  -2.42      -5.60      1.81
C6    -0.46  0.67   -0.89  4.96       2.52       -2.41
C7    -0.20  0.49   -2.33  -4.41      -2.43      2.79
C8    -0.83  -0.45  -2.96  -1.66      -2.98      -4.77
N9    0.92   1.09   -0.54  5.36       0.32       4.33
C10   1.20   1.94   0.72   -9.85      -0.17      -2.34
C11   2.54   1.95   1.19   -16.46     -31.56     16.70
O12   0.07   2.57   1.17   6.46       -2.76      -1.66
H13   -0.58  -4.87  0.82   -0.61      3.03       1.03
H14   -1.94  -1.22  2.91   0.69       -0.05      -0.56
H15   -1.54  0.61   1.44   0.02       1.23       -0.23
H16   -0.83  -1.44  -0.55  0.47       2.45       -0.15
H17   -0.80  1.61   -0.58  -2.52      1.09       0.19
H18   0.36   1.21   -2.69  3.06       3.40       -2.54
H19   -0.74  -0.62  -4.10  0.34       0.62       1.80
H20   -1.61  -1.19  -2.64  1.00       1.01       0.72
H21   1.72   0.35   -0.62  -2.19      1.63       -0.01
H22   3.12   0.89   0.77   -1.65      2.93       1.46
H23   2.57   1.96   2.29   0.11       0.09       -0.39
H24   2.90   2.49   0.87   19.85      29.25      -17.03

Bond to hydrogen, length, relaxed length, force on H away from its neighbour:
C1–H13 1.18 1.06 -3.26
C3–H14 1.11 1.07 -0.85
C4–H15 1.06 1.08 0.98
N5–H16 1.07 1.01 -2.30
C6–H17 1.05 1.10 1.85
C7–H18 0.98 1.09 5.18
C8–H19 1.16 1.09 -1.84
C8–H20 1.12 1.08 -1.16
N9–H21 1.09 1.00 -2.71
C11–H22 1.28 1.09 -3.66
C11–H23 1.10 1.09 -0.39
C11–H24 0.72 1.08 39.24

C=C[C@H](OC/C=C\C(F)(F)F)[Si](C)(C)C

Energy above the relaxed shape: 0.49 eV

atom  x (Å)  y (Å)  z (Å)  Fx (eV/Å)  Fy (eV/Å)  Fz (eV/Å)
C1    2.66   0.90   0.21   -1.21      -1.03      -1.18
C2    1.78   0.17   -0.51  -0.03      0.74       1.68
C3    0.38   -0.13  -0.05  0.88       -0.26      -0.83
O4    0.01   0.73   0.99   -0.67      0.01       0.89
C5    -0.42  1.99   0.56   0.29       1.69       0.10
C6    -1.80  1.96   -0.07  0.10       -1.06      2.01
C7    -2.17  2.43   -1.22  -0.58      0.44       -2.61
C8    -1.24  3.10   -2.22  -0.43      0.16       1.11
F9    -0.65  4.15   -1.66  0.21       0.65       0.04
F10   -0.26  2.30   -2.62  0.05       -0.38      -0.57
F11   -1.92  3.55   -3.28  0.24       -0.32      0.00
Si12  0.21   -1.89  0.62   -0.81      -0.21      0.31
C13   0.93   -3.09  -0.62  0.64       1.04       0.23
C14   -1.66  -2.24  0.87   1.17       0.27       -0.70
C15   1.11   -1.94  2.24   -0.16      -3.99      -0.67
H16   2.38   1.30   1.15   -0.17      0.43       0.82
H17   3.62   1.08   -0.18  0.95       0.19       -0.18
H18   2.09   -0.25  -1.43  0.29       -0.44      -1.11
H19   -0.29  -0.02  -0.91  -0.18      0.04       -0.08
H20   -0.44  2.66   1.46   -0.08      -0.72      -0.76
H21   0.31   2.42   -0.14  -0.26      -0.18      0.22
H22   -2.57  1.46   0.54   0.31       0.14       -0.17
H23   -3.18  2.31   -1.64  0.28       0.07       0.48
H24   2.00   -2.89  -0.77  -0.37      -0.23      0.12
H25   0.44   -2.97  -1.57  -0.28      -0.01      -0.55
H26   0.78   -4.10  -0.28  0.03       -0.78      0.19
H27   -1.79  -3.22  1.31   -0.17      -0.10      0.04
H28   -2.04  -1.47  1.54   -0.27      0.03       0.04
H29   -2.15  -2.18  -0.11  -0.04      -0.04      0.49
H30   1.07   -3.01  2.70   -0.07      1.58       -0.86
H31   0.73   -1.33  2.97   -1.15      1.85       1.79
H32   2.13   -1.74  2.13   1.50       0.44       -0.27

Bond to hydrogen, length, relaxed length, force on H away from its neighbour:
C1–H16 1.06 1.08 0.94
C1–H17 1.05 1.08 0.97
C2–H18 1.06 1.08 1.23
C3–H19 1.10 1.09 0.18
C5–H20 1.12 1.09 -1.04
C5–H21 1.10 1.09 -0.38
C6–H22 1.10 1.08 -0.37
C7–H23 1.10 1.09 -0.45
C13–H24 1.10 1.09 -0.42
C13–H25 1.08 1.09 0.61
C13–H26 1.08 1.09 0.79
C14–H27 1.08 1.09 0.13
C14–H28 1.09 1.09 0.14
C14–H29 1.10 1.09 -0.42
C15–H30 1.17 1.09 -1.79
C15–H31 1.02 1.09 2.80
C15–H32 1.05 1.10 1.58

O=NOCc1ccc(Cl)cc1

Energy above the relaxed shape: 1.25 eV

atom  x (Å)  y (Å)  z (Å)  Fx (eV/Å)  Fy (eV/Å)  Fz (eV/Å)
O1    3.70   1.68   1.32   1.30       1.53       -0.30
N2    2.93   0.87   1.46   -2.06      -1.24      0.34
O3    1.51   1.44   1.51   0.97       -0.24      -0.21
C4    0.60   0.36   1.71   2.94       -2.19      -3.07
C5    -0.12  -0.05  0.36   0.73       2.34       7.26
C6    0.64   -0.53  -0.60  0.97       -0.93      -3.39
C7    0.01   -0.83  -1.77  -2.51      -0.62      -1.84
C8    -1.43  -0.68  -1.77  0.72       -0.33      -1.79
Cl9   -2.26  -1.00  -3.35  0.61       0.13       1.21
C10   -2.22  -0.22  -0.73  3.84       -0.18      0.72
C11   -1.46  0.14   0.45   -1.68      -1.42      -4.42
H12   -0.01  0.71   2.45   -2.10      0.47       1.94
H13   1.23   -0.54  2.05   -1.00      1.16       -0.14
H14   1.70   -0.60  -0.64  0.69       0.06       0.78
H15   0.52   -1.19  -2.70  -0.62      0.42       1.14
H16   -3.22  -0.09  -0.86  -2.20      0.27       -0.06
H17   -1.97  0.56   1.24   -0.59      0.76       1.83

Bond to hydrogen, length, relaxed length, force on H away from its neighbour:
C4–H12 1.02 1.09 2.82
C4–H13 1.15 1.08 -1.50
C6–H14 1.06 1.08 0.65
C7–H15 1.12 1.08 -1.36
C10–H16 1.02 1.08 2.21
C11–H17 1.03 1.07 2.01